# Enthalpies of isomers (computed, isolated molecules, 298.15 K, ±0.8 kJ/mol)

## C6H11NO

isomer: ΔH relative to the lowest isomer listed (kJ/mol)
- CO[C@H]1[C@@H]2CCN[C@@H]21: 0.0
- CO[C@H]1[C@H]2CCN[C@H]21: 1.7

## C5H7BN2O2

- N#CC/N=C/C=C\B(O)O: 0.0
- N#CC/N=C/C=C/B(O)O: 1.7
- N#CC/N=C\C=C\B(O)O: 13.7
- N#CC/N=C\C=C/B(O)O: 23.0